Computed tautomeric equilibria (isolated molecules, 298.15 K, machine-learned potential, ±0.7 kcal/mol)

tautomer A,tautomer B,ΔH (A to B) (kcal/mol),ΔG (A to B) (kcal/mol),B at equilibrium (%)
C=C(O)Oc1c(OC)cccc1C(C)(C)C,COc1cccc(C(C)(C)C)c1OC(C)=O,-25.0,-25.8,>99